Reaction energies, calculated (isolated molecules, 298.15 K, machine-learned potential, ±0.6 kcal/mol):

| reaction | type | heat of reaction (kcal/mol) |
| --- | --- | --- |
| C=CC(O)C(=O)OC + water (O) = COC(=O)C(O)CCO | addition of water to the C=C bond | -10.8 |
| C[Si](C)(C)c1cccc([SiH3])c1 + chlorine (ClCl) = C[Si](C)(C)c1cc([SiH3])ccc1Cl + hydrogen chloride (Cl) | chlorination of the aromatic ring | -30.5 |